Enthalpies of isomers, calculated (gas phase, 298.15 K, from a machine-learned potential, ±1.2 kJ/mol):

C15H14N2O3

isomer,enthalpy above the lowest of these (kJ/mol)
O/N=C/c1nc(CCCc2cc3ccccc3o2)co1,2.7
O/N=C\c1nc(CCCc2cc3ccccc3o2)co1,0.0

C12H11FO4

isomer,enthalpy above the lowest of these (kJ/mol)
COC(=O)COC(=O)/C=C\c1ccc(F)cc1,17.0
COC(=O)COC(=O)/C=C/c1ccc(F)cc1,0.0